## Calculated conformers (gas phase, atoms numbered as in the SMILES, hydrogens last, machine-learned potential, ±0.1 kcal/mol)

### C#CCCC(=O)O/N=C/C(=O)OC

conformer	shape	ΔE (kcal/mol)
1	C2-C3-C4-C5 -180°; C3-C4-C5-O6 0°; C4-C5-O7-N8 0°; C5-O7-N8-C9 180°; N8-C9-C10-O11 180°	0.00
2	C2-C3-C4-C5 -179°; C3-C4-C5-O6 0°; C4-C5-O7-N8 -179°; C5-O7-N8-C9 -178°; N8-C9-C10-O11 -177°	0.31
3	C2-C3-C4-C5 73°; C3-C4-C5-O6 9°; C4-C5-O7-N8 -3°; C5-O7-N8-C9 179°; N8-C9-C10-O11 179°	0.88
4	C2-C3-C4-C5 -70°; C3-C4-C5-O6 -29°; C4-C5-O7-N8 175°; C5-O7-N8-C9 176°; N8-C9-C10-O11 177°	0.90

### C#CCCC(=O)O/N=C\C(=O)OC

conformer	shape	ΔE (kcal/mol)
1	C2-C3-C4-C5 180°; C3-C4-C5-O6 0°; C4-C5-O7-N8 -1°; C5-O7-N8-C9 179°; N8-C9-C10-O11 -108°	0.00
2	C2-C3-C4-C5 180°; C3-C4-C5-O6 -3°; C4-C5-O7-N8 -179°; C5-O7-N8-C9 -178°; N8-C9-C10-O11 -107°	0.03
3	C2-C3-C4-C5 180°; C3-C4-C5-O6 -2°; C4-C5-O7-N8 180°; C5-O7-N8-C9 -178°; N8-C9-C10-O11 66°	0.29
4	C2-C3-C4-C5 -70°; C3-C4-C5-O6 -28°; C4-C5-O7-N8 177°; C5-O7-N8-C9 -179°; N8-C9-C10-O11 63°	0.85

### CC#C/C=C\Cc1ccc(N)cc1

conformer	shape	ΔE (kcal/mol)
1	C4-C5-C6-C7 -110°; C5-C6-C7-C8 60°; C9-C10-N11-H23 -156°	0.00
2	C4-C5-C6-C7 111°; C5-C6-C7-C8 115°; C9-C10-N11-H23 -155°	0.00
3	C4-C5-C6-C7 -109°; C5-C6-C7-C8 63°; C9-C10-N11-H23 28°	0.01
4	C4-C5-C6-C7 114°; C5-C6-C7-C8 -61°; C9-C10-N11-H23 156°	0.01
5	C4-C5-C6-C7 109°; C5-C6-C7-C8 -65°; C9-C10-N11-H23 -155°	0.01

### CCc1cccc(OCF)c1

conformer	shape	ΔE (kcal/mol)
1	C1-C2-C3-C4 -89°; C6-C7-O8-C9 -163°; C7-O8-C9-F10 -78°	0.00
2	C1-C2-C3-C4 89°; C6-C7-O8-C9 17°; C7-O8-C9-F10 -78°	0.02
3	C1-C2-C3-C4 97°; C6-C7-O8-C9 -162°; C7-O8-C9-F10 -78°	0.03
4	C1-C2-C3-C4 -86°; C6-C7-O8-C9 19°; C7-O8-C9-F10 -79°	0.04

### Nc1c(O)cc([N+](=O)[O-])cc1C(=O)O

conformer	shape	ΔE (kcal/mol)
1	H15-N1-C2-C3 -1°; C2-C3-O4-H17 -179°; C5-C6-N7-O8 -179°; C10-C11-C12-O13 -180°; C11-C12-O14-H20 180°; hydrogen bond N1-H···O13 1.95 Å	0.00
2	H15-N1-C2-C3 -174°; C2-C3-O4-H17 -39°; C5-C6-N7-O8 1°; C10-C11-C12-O13 179°; C11-C12-O14-H20 180°; hydrogen bond N1-H···O13 1.93 Å	2.83
3	H15-N1-C2-C3 173°; C2-C3-O4-H17 -179°; C5-C6-N7-O8 0°; C10-C11-C12-O13 1°; C11-C12-O14-H20 180°	3.46
4	H15-N1-C2-C3 173°; C2-C3-O4-H17 40°; C5-C6-N7-O8 -2°; C10-C11-C12-O13 0°; C11-C12-O14-H20 180°	6.23

### C#CCC[C@H](C)OC(=O)Cc1ccc(Cl)cc1

conformer	shape	ΔE (kcal/mol)
1	C2-C3-C4-C5 59°; C3-C4-C5-C6 178°; C4-C5-O7-C8 -145°; C5-O7-C8-O9 -9°; O7-C8-C10-C11 -61°	0.00
2	C2-C3-C4-C5 54°; C3-C4-C5-C6 174°; C4-C5-O7-C8 -151°; C5-O7-C8-O9 -8°; O7-C8-C10-C11 -78°	0.25
3	C2-C3-C4-C5 179°; C3-C4-C5-C6 -180°; C4-C5-O7-C8 -104°; C5-O7-C8-O9 -8°; O7-C8-C10-C11 -80°	0.79
4	C2-C3-C4-C5 -58°; C3-C4-C5-C6 -62°; C4-C5-O7-C8 -158°; C5-O7-C8-O9 4°; O7-C8-C10-C11 82°	1.90
5	C2-C3-C4-C5 -57°; C3-C4-C5-C6 -62°; C4-C5-O7-C8 -154°; C5-O7-C8-O9 -2°; O7-C8-C10-C11 -84°	2.09